## Conformers of CC[C@H]1CCCNC1 (calculated, isolated molecules, atoms numbered as in the SMILES, hydrogens last, ±0.004 eV)

conformer: shape, energy above the lowest (eV)
1: C1-C2-C3-C4 63°; C2 on C3 equatorial, 0.000
2: C1-C2-C3-C4 174°; C2 on C3 equatorial, 0.030
3: C1-C2-C3-C4 173°; C2 on C3 axial, 0.048
4: C1-C2-C3-C4 -62°; C2 on C3 equatorial, 0.049
5: C1-C2-C3-C4 -59°; C2 on C3 axial, 0.188